Electron affinities of radicals (calculated, isolated molecules, 298.15 K, from a machine-learned potential, ±0.02 eV)

radical	anion	electron affinity (eV)
[NH]Cc1cc(-c2ccccc2)on1	[NH-]Cc1cc(-c2ccccc2)on1	1.265
[NH]Cc1cc(Br)no1	[NH-]Cc1cc(Br)no1	1.505
[NH]Cc1cc(C(=O)O)on1	[NH-]Cc1cc(C(=O)O)on1	1.572
NC(=O)c1cc([S])on1	NC(=O)c1cc([S-])on1	3.107
[NH]C(=O)c1cc(Cc2ccccc2)no1	[NH-]C(=O)c1cc(Cc2ccccc2)no1	3.410
[NH]C(=O)c1cc(C=O)no1	[NH-]C(=O)c1cc(C=O)no1	3.693
NCc1cc(C([O])=O)on1	NCc1cc(C(=O)[O-])on1	4.069